Conformers (computed, gas phase, atoms numbered as in the SMILES, hydrogens last, ±0.004 eV)

**O=C(O[C@]1(O)CC[C@H]2CCc3nscc3[C@@H]2C1)c1ccccn1**

| conformer | shape | relative energy (eV) |
| --- | --- | --- |
| 1 | O1-C2-O3-C4 2°; C2-O3-C4-O5 -53°; O3-C4-O5-H24 62°; O1-C2-C18-C19 8°; O3 on C4 equatorial; O5 on C4 axial; C9 on C8 equatorial; C15 on C16 equatorial; hydrogen bond O5-H···O1 1.98 Å | 0.000 |
| 2 | O1-C2-O3-C4 1°; C2-O3-C4-O5 -53°; O3-C4-O5-H24 63°; O1-C2-C18-C19 177°; O3 on C4 equatorial; O5 on C4 axial; C9 on C8 equatorial; C15 on C16 equatorial; hydrogen bond O5-H···O1 1.99 Å | 0.048 |
| 3 | O1-C2-O3-C4 0°; C2-O3-C4-O5 52°; O3-C4-O5-H24 -63°; O1-C2-C18-C19 -178°; O3 on C4 equatorial; O5 on C4 axial; C9 on C8 equatorial; C15 on C16 equatorial; hydrogen bond O5-H···O1 2.00 Å | 0.053 |
| 4 | O1-C2-O3-C4 3°; C2-O3-C4-O5 -177°; O3-C4-O5-H24 -59°; O1-C2-C18-C19 9°; O3 on C4 equatorial; O5 on C4 axial; C9 on C8 equatorial; C15 on C16 equatorial | 0.171 |

**O=C(O[C@]1(O)CC[C@@H]2CCc3nscc3[C@H]2C1)c1ccccn1**

| conformer | shape | relative energy (eV) |
| --- | --- | --- |
| 1 | O1-C2-O3-C4 0°; C2-O3-C4-O5 54°; O3-C4-O5-H24 -65°; O1-C2-C18-C19 -166°; O3 on C4 axial; O5 on C4 equatorial; C9 on C8 equatorial; C15 on C16 equatorial; hydrogen bond O5-H···O1 2.03 Å | 0.000 |
| 2 | O1-C2-O3-C4 0°; C2-O3-C4-O5 -57°; O3-C4-O5-H24 67°; O1-C2-C18-C19 6°; hydrogen bond O5-H···O1 2.05 Å | 0.186 |
| 3 | O1-C2-O3-C4 -1°; C2-O3-C4-O5 52°; O3-C4-O5-H24 -63°; O1-C2-C18-C19 -5°; hydrogen bond O5-H···O1 1.98 Å | 0.190 |

**O=C(O[C@]1(O)CC[C@@H]2CCc3nscc3[C@@H]2C1)c1ccccn1**

| conformer | shape | relative energy (eV) |
| --- | --- | --- |
| 1 | O1-C2-O3-C4 8°; C2-O3-C4-O5 -57°; O3-C4-O5-H24 62°; O1-C2-C18-C19 6°; O3 on C4 axial; O5 on C4 equatorial; C9 on C8 equatorial; C15 on C16 axial; hydrogen bond O5-H···O1 2.04 Å | 0.000 |
| 2 | O1-C2-O3-C4 2°; C2-O3-C4-O5 -54°; O3-C4-O5-H24 63°; O1-C2-C18-C19 168°; O3 on C4 equatorial; O5 on C4 axial; C9 on C8 axial; C15 on C16 equatorial; hydrogen bond O5-H···O1 2.00 Å | 0.166 |
| 3 | O1-C2-O3-C4 1°; C2-O3-C4-O5 -178°; O3-C4-O5-H24 -61°; O1-C2-C18-C19 -1°; O3 on C4 equatorial; O5 on C4 axial; C9 on C8 axial; C15 on C16 equatorial | 0.269 |
| 4 | O1-C2-O3-C4 -3°; C2-O3-C4-O5 -61°; O3-C4-O5-H24 -67°; O1-C2-C18-C19 -4°; O3 on C4 equatorial; O5 on C4 axial; C9 on C8 axial; C15 on C16 equatorial | 0.315 |
| 5 | O1-C2-O3-C4 -1°; C2-O3-C4-O5 -178°; O3-C4-O5-H24 -70°; O1-C2-C18-C19 168°; O3 on C4 equatorial; O5 on C4 axial; C9 on C8 axial; C15 on C16 equatorial | 0.323 |

**O=C(O[C@]1(O)CCCc2nnoc21)[C@]12CCCO[C@@H]1CCSC2**

| conformer | shape | relative energy (eV) |
| --- | --- | --- |
| 1 | O1-C2-O3-C4 -10°; C2-O3-C4-O5 -164°; O3-C4-O5-H24 62°; O1-C2-C14-C15 -24°; C2 on C14 axial; C23 on C14 equatorial; C20 on C19 equatorial; C2 on C14 axial; C15 on C14 equatorial; O18 on C19 equatorial | 0.000 |
| 2 | O1-C2-O3-C4 -5°; C2-O3-C4-O5 -175°; O3-C4-O5-H24 63°; O1-C2-C14-C15 -80°; C2 on C14 axial; C23 on C14 equatorial; C20 on C19 equatorial; C2 on C14 axial; C15 on C14 equatorial; O18 on C19 equatorial | 0.008 |
| 3 | O1-C2-O3-C4 5°; C2-O3-C4-O5 -55°; O3-C4-O5-H24 63°; O1-C2-C14-C15 -32°; hydrogen bond O5-H···O1 1.98 Å | 0.098 |
| 4 | O1-C2-O3-C4 1°; C2-O3-C4-O5 -49°; O3-C4-O5-H24 61°; O1-C2-C14-C15 -78°; hydrogen bond O5-H···O1 1.94 Å | 0.101 |
| 5 | O1-C2-O3-C4 1°; C2-O3-C4-O5 53°; O3-C4-O5-H24 -63°; O1-C2-C14-C15 150°; hydrogen bond O5-H···O1 1.98 Å | 0.163 |

**O=C(O[C@]1(O)CCCc2nnoc21)[C@@]12CCCO[C@@H]1CCSC2**

| conformer | shape | relative energy (eV) |
| --- | --- | --- |
| 1 | O1-C2-O3-C4 -4°; C2-O3-C4-O5 53°; O3-C4-O5-H24 -63°; O1-C2-C14-C15 -104°; C2 on C14 equatorial; C23 on C14 axial; C20 on C19 equatorial; C2 on C14 axial; C15 on C14 equatorial; O18 on C19 axial; hydrogen bond O5-H···O1 1.97 Å | 0.000 |
| 2 | O1-C2-O3-C4 5°; C2-O3-C4-O5 -49°; O3-C4-O5-H24 58°; O1-C2-C14-C15 -98°; C2 on C14 equatorial; C23 on C14 axial; C20 on C19 equatorial; C2 on C14 axial; C15 on C14 equatorial; O18 on C19 axial; hydrogen bond O5-H···O1 1.92 Å | 0.026 |
| 3 | O1-C2-O3-C4 -4°; C2-O3-C4-O5 -168°; O3-C4-O5-H24 67°; O1-C2-C14-C15 -90°; C2 on C14 equatorial; C23 on C14 axial; C20 on C19 equatorial; C2 on C14 axial; C15 on C14 equatorial; O18 on C19 axial | 0.120 |
| 4 | O1-C2-O3-C4 2°; C2-O3-C4-O5 63°; O3-C4-O5-H24 69°; O1-C2-C14-C15 -102°; C2 on C14 equatorial; C23 on C14 axial; C20 on C19 equatorial; C2 on C14 axial; C15 on C14 equatorial; O18 on C19 axial | 0.145 |
| 5 | O1-C2-O3-C4 5°; C2-O3-C4-O5 -50°; O3-C4-O5-H24 59°; O1-C2-C14-C15 21°; C2 on C14 axial; C23 on C14 equatorial; C20 on C19 axial; C2 on C14 equatorial; C15 on C14 axial; O18 on C19 equatorial; hydrogen bond O5-H···O1 1.92 Å | 0.172 |

**O=C(O[C@]1(Oc2ccsc2)CC[C@H]2CCCC[C@@H]21)c1ccnnn1**

| conformer | shape | relative energy (eV) |
| --- | --- | --- |
| 1 | O1-C2-O3-C4 5°; C2-O3-C4-O5 179°; O3-C4-O5-C6 -69°; C4-O5-C6-C7 66°; O1-C2-C19-C20 12°; C12 on C13 equatorial; C4 on C18 equatorial | 0.000 |
| 2 | O1-C2-O3-C4 7°; C2-O3-C4-O5 65°; O3-C4-O5-C6 -146°; C4-O5-C6-C7 94°; O1-C2-C19-C20 -162°; C12 on C13 equatorial; C4 on C18 equatorial | 0.118 |
| 3 | O1-C2-O3-C4 -18°; C2-O3-C4-O5 -43°; O3-C4-O5-C6 -46°; C4-O5-C6-C7 127°; O1-C2-C19-C20 140°; C12 on C13 equatorial; C4 on C18 equatorial | 0.166 |
| 4 | O1-C2-O3-C4 -5°; C2-O3-C4-O5 -49°; O3-C4-O5-C6 141°; C4-O5-C6-C7 -95°; O1-C2-C19-C20 5°; C12 on C13 equatorial; C4 on C18 equatorial | 0.167 |
| 5 | O1-C2-O3-C4 5°; C2-O3-C4-O5 87°; O3-C4-O5-C6 -60°; C4-O5-C6-C7 98°; O1-C2-C19-C20 -172°; C12 on C13 equatorial; C4 on C18 equatorial | 0.205 |